Calculated positions (pm) and forces (nN, ±0.014), one bond to hydrogen stretched or pressed. Atoms in the order of the SMILES, hydrogens last

| molecule | bond | relaxed length (pm) | length (pm) | force on H, away from its neighbour (nN) | energy above the relaxed shape (zJ) |
| --- | --- | --- | --- | --- | --- |
| Cc1ccc([C@@H](C)Br)cc1 | C10–H21 | 108.3 | 119.2 | -4.425 | 27 |

Cc1ccc([C@@H](C)Br)cc1:

21
positions, forces
C -96.6 -275.7 -187.2 -0.035 0.004 0.015
C -63.0 -152.9 -107.4 0.132 -0.120 -0.153
C -157.6 -92.2 -25.4 0.001 0.020 0.008
C -127.1 23.8 45.2 0.016 0.030 0.027
C -0.9 81.5 36.1 -0.052 -0.037 -0.033
C 30.8 204.6 115.2 -0.013 0.020 0.038
C 151.9 191.8 205.4 0.009 -0.024 -0.070
Br 59.6 356.7 -7.3 0.004 0.005 0.001
C 94.5 20.9 -45.9 0.188 -0.025 -0.084
C 63.6 -94.5 -116.2 2.786 -1.740 -2.369
H -11.3 -343.0 -193.5 0.007 0.010 0.007
H -125.1 -248.9 -288.9 0.014 0.000 -0.001
H -179.8 -329.9 -142.7 -0.003 -0.003 0.007
H -256.4 -135.6 -16.6 0.034 -0.006 -0.014
H -202.4 69.7 108.0 -0.004 0.003 0.001
H -56.6 235.0 172.2 0.026 -0.018 -0.019
H 134.9 110.5 276.1 -0.006 -0.015 0.025
H 169.0 284.0 260.4 -0.003 0.023 0.016
H 241.2 168.9 147.6 -0.007 0.005 0.009
H 192.7 65.2 -56.0 -0.018 0.005 0.009
H 146.3 -144.7 -185.8 -3.075 1.866 2.577